# Computed geometry (isolated molecules, Å, at the energy minimum)

27
C10H16O
H -1.45 1.00 -2.40
H 1.71 0.91 2.10
C -1.15 0.21 -1.71
O 2.30 0.49 -2.31
H -1.83 1.26 0.05
C 0.10 -0.50 -2.23
H 1.13 -1.74 0.84
H -1.85 -1.01 2.87
H 1.57 -1.94 -1.61
C -0.47 -0.30 0.67
C 0.71 1.27 2.34
C -1.10 -0.25 3.06
C 0.82 -0.95 0.15
H -1.25 -1.07 0.68
C -0.92 0.79 -0.31
H -0.17 -0.99 -3.18
H -0.09 -2.36 -1.20
H 0.70 1.57 3.38
H 0.76 1.35 -3.26
H 0.54 2.16 1.72
H -0.15 1.57 -0.36
C 1.14 0.52 -2.62
C -0.33 0.21 2.07
H -1.01 0.11 4.07
C 0.63 -1.54 -1.25
H 1.62 -0.21 0.12
H -1.97 -0.51 -1.67
SMILES: C=C(C)[C@H]1CC[C@@H](C=O)CC1

33
C12H20O
C 0.23 -1.09 -0.23
H -1.47 2.46 -0.38
C 1.48 0.86 -2.60
H -0.86 -2.52 3.67
C -0.83 0.78 -1.60
H 2.31 1.42 -3.02
H -0.29 -1.20 -2.33
C 0.72 -0.74 2.22
O 1.99 -2.75 2.36
H -1.66 -1.15 -1.24
H 0.61 1.50 0.66
H -0.74 1.53 1.79
H -1.61 0.94 -2.35
C -0.24 -0.44 1.07
C 0.32 2.99 -2.19
H -2.31 0.96 -0.06
H 0.26 -2.18 -0.11
C -0.38 1.07 0.87
C -0.67 -0.73 -1.41
H 1.70 -0.31 2.01
H 1.26 -0.77 -0.42
H -1.01 -3.05 2.00
C -0.32 -3.01 2.85
H 0.34 -0.28 3.13
H 1.59 -0.21 -2.58
H -1.23 -0.83 1.32
H 0.37 3.42 -1.19
H -0.63 3.31 -2.63
C 0.91 -2.22 2.47
C -1.33 1.38 -0.28
H 1.13 3.40 -2.78
C 0.40 1.49 -2.14
H -0.04 -4.02 3.13
SMILES: C=C(C)[C@H]1CC[C@@H](CC(C)=O)CC1

33
C12H20O
H -0.57 -1.89 1.03
C 1.98 1.40 -2.69
H -2.68 -0.78 0.35
C -1.51 -2.13 3.35
C -1.80 0.33 3.41
H 0.40 0.92 1.66
C 1.17 -0.11 -0.06
H -1.95 0.79 0.64
H 3.45 2.02 -4.12
H -1.82 0.23 -1.76
H -1.93 -2.20 4.35
H -1.21 -3.05 2.87
C -1.13 -0.23 -1.05
C 2.81 1.16 -3.93
H 3.42 0.28 -3.78
C -1.73 -0.24 0.35
H 1.25 -0.56 2.06
H 0.06 0.74 -3.23
H -2.59 0.82 2.85
H 1.12 -0.55 -2.75
H -0.97 1.03 3.48
H -2.17 0.13 4.42
H 2.17 0.97 -4.79
H 1.39 -1.14 -0.35
C 0.21 0.50 -1.09
H 2.11 0.45 -0.06
C 0.81 0.46 -2.48
O 2.23 2.30 -1.92
C 0.56 -0.11 1.34
C -1.37 -0.95 2.74
H -0.98 -1.27 -1.38
H 0.05 1.54 -0.82
C -0.77 -0.86 1.36
SMILES: C=C(C)[C@H]1CC[C@H](CC(C)=O)CC1

28
C10H17Cl
H 1.83 0.84 1.18
H 0.83 -2.02 0.92
H 1.60 0.92 -1.29
C 1.71 -0.09 0.61
C -0.40 0.76 -0.49
H 2.71 -0.49 0.44
H 0.96 -0.71 -1.30
H -1.95 -0.77 -2.36
H -0.46 0.39 2.27
H -1.83 0.41 -3.66
C 0.90 -1.07 1.46
H 0.92 -1.99 3.41
Cl 3.12 -2.16 2.65
H 1.72 -0.41 3.34
H -2.21 0.17 0.52
C -1.21 -0.23 0.35
H -0.30 1.68 0.09
C 1.54 -1.34 2.80
C 1.02 0.21 -0.71
H -1.11 -1.25 2.25
H -1.33 -1.17 -0.21
C -0.52 -0.53 1.67
C -1.09 1.12 -1.78
H -1.29 3.16 -1.31
C -1.47 2.37 -2.03
H -1.97 2.64 -2.95
C -1.33 0.02 -2.78
H -0.39 -0.44 -3.10
SMILES: C=C(C)[C@H]1CC[C@H](CCl)CC1

28
C10H17F
H -1.44 1.82 -0.52
H 2.14 -2.86 0.73
H -0.60 0.58 1.57
C -2.65 0.95 -2.03
H 2.45 1.17 1.58
C -0.69 -0.36 1.01
H -1.97 -1.18 -0.51
C 2.41 -2.03 1.37
H -3.60 1.15 -1.53
H 1.88 0.20 -1.23
H -2.73 0.03 -2.61
H 1.33 0.60 2.81
C 0.95 0.43 -0.72
C -1.52 0.86 -1.03
H 2.99 0.03 2.82
C -1.82 -0.22 0.00
C -0.19 0.57 -1.73
F -2.43 1.99 -2.92
H 1.09 1.39 -0.21
C 1.77 -0.86 1.29
H -2.76 0.01 0.52
C 2.16 0.30 2.17
H 0.03 1.36 -2.45
H -0.91 -1.14 1.73
H 0.52 -1.60 -0.23
H 3.23 -2.18 2.06
C 0.64 -0.66 0.31
H -0.29 -0.36 -2.29
SMILES: C=C(C)[C@H]1CC[C@H](CF)CC1

29
C10H18O
C 2.58 1.04 1.64
H 3.47 1.03 2.27
H 1.82 -0.61 -1.23
H -1.31 1.48 -1.07
C -1.50 0.40 -1.03
C -0.43 0.23 1.25
H -0.22 1.30 1.27
C -2.76 0.13 -1.82
H 3.50 -1.28 2.66
C 0.77 -0.51 0.65
H 2.85 1.48 0.68
H -3.37 0.42 -3.65
O -2.58 0.63 -3.14
H -1.95 -1.07 0.47
C 0.97 -0.07 -0.80
C 2.61 -1.39 2.06
C 2.02 -0.34 1.48
H -0.58 -0.09 2.28
H -2.53 0.54 0.86
H 1.85 1.71 2.10
H -2.94 -0.95 -1.84
C -1.69 -0.01 0.43
H 1.22 0.99 -0.83
H 2.21 -2.39 1.94
H -0.14 0.01 -2.66
H -0.50 -1.39 -1.65
C -0.29 -0.32 -1.63
H -3.61 0.61 -1.34
H 0.53 -1.58 0.65
SMILES: C=C(C)[C@H]1CC[C@H](CO)CC1